Enthalpies of isomers (calculated, gas phase, 298.15 K, from a machine-learned potential, ±1.3 kJ/mol)

**C14H25N3O3S**

isomer: ΔH relative to the lowest isomer listed (kJ/mol)
- COC(=O)[C@](O)(C[C@H]1NCC[C@@H]2[C@H](SC3CCC3)[C@H]21)NN: 122
- COC(=O)[C@](O)(C[C@H]1NCC[C@H]2[C@H](SC3CCC3)[C@H]21)NN: 0

**C11H15FN2O6S**

- C[C@H](c1ccno1)[C@]12C[C@@](O)(F)O[C@@H]1O[C@H](S(C)(=O)=O)N2: 130
- C[C@H](c1ccno1)[C@]12C[C@](O)(F)O[C@@H]1O[C@@H](S(C)(=O)=O)N2: 126
- C[C@H](c1ccno1)[C@]12C[C@@](O)(F)O[C@H]1O[C@H](S(C)(=O)=O)N2: 1
- C[C@H](c1ccno1)[C@]12C[C@](O)(F)O[C@H]1O[C@@H](S(C)(=O)=O)N2: 0

**C13H18N6**

- NC[C@H](Cc1c[nH]nn1)[C@H]1CCCc2cncnc21: 3
- NC[C@H](Cc1c[nH]nn1)[C@@H]1CCCc2cncnc21: 0

**C8H12N2**

- Cc1ccncc1N(C)C: 71
- CCc1ccncc1CN: 32
- CC(C)c1cnccc1N: 0